# Reaction enthalpies from bond strengths, computed (gas phase, 298.15 K, bond dissociation enthalpies in kJ/mol, ±2 kJ/mol)

COc1coc(Cl)n1 + Cl (hydrogen chloride) → Clc1coc(Cl)n1 + CO (methanol); broken C-O in COc1coc(Cl)n1 451.0, Cl-H in Cl (hydrogen chloride) 431.1; formed C-Cl in Clc1coc(Cl)n1 418.5, O-H in CO (methanol) 438.1; ΔH 882.1 - 856.6 = 25.5 kJ/mol